Torsional energies (computed, isolated molecules, the rest relaxed at each angle, atoms numbered as in the SMILES, hydrogens last, machine-learned potential, ±0.4 kJ/mol)

C[C@@H](Br)c1ccc([N+](=O)[O-])cc1

C1-C2-C4-C5 angle (degrees)	torsional energy (kJ/mol)
0	3.5
30	9.5
60	7.7
90	2.7
120	0.0
150	1.2
180	3.7
210	10.0
240	7.7
270	3.2
300	0.0
330	1.2

O=[N+]([O-])c1ccc(-c2cnc[nH]2)cc1

O1-N2-C4-C5 angle (degrees)	torsional energy (kJ/mol)
0	0.0
30	4.1
60	16.3
90	24.8
120	16.3
150	4.1
180	0.0
210	4.1
240	16.3
270	24.8
300	16.3
330	4.1

CC(=O)CC[SiH3]

C2-C4-C5-Si6 angle (degrees)	torsional energy (kJ/mol)
0	8.7
30	4.0
60	0.0
90	3.5
120	8.1
150	3.5
180	0.0
210	3.5
240	8.1
270	3.5
300	0.0
330	4.0

Nc1ccc([C@@H]2CCN2)cc1

C4-C5-C6-C7 angle (degrees)	torsional energy (kJ/mol)
0	10.3
30	6.4
60	0.5
90	0.9
120	4.7
150	8.8
180	10.6
210	6.1
240	0.7
270	0.7
300	4.5
330	8.6